**Computed geometry of CC[C@H](C)C(=O)OC, C6H12O2 (gas phase, Å, at the energy minimum)**

Rotational constants (GHz): 2.911, 1.419, 1.166

20
CC[C@H](C)C(=O)OC
H -1.648 0.451 -2.211
H 3.520 -1.356 -0.779
H -2.188 2.034 -1.657
C -1.606 0.693 -0.058
H 3.130 0.379 -0.947
H -1.896 -1.440 1.690
H -0.753 -1.233 -0.516
H 3.341 -0.319 0.665
H -1.426 1.490 0.665
C 2.991 -0.515 -0.345
H -0.474 1.640 -1.642
O 1.169 1.109 0.576
H -2.623 0.331 0.106
H -0.756 -0.283 2.388
C -0.882 -1.049 1.623
O 1.611 -0.895 -0.329
C -0.642 -0.449 0.236
H -0.186 -1.861 1.828
C -1.471 1.235 -1.474
C 0.786 0.037 0.180